**Proton affinities (calculated, isolated molecules, 298.15 K, ±0.5 kcal/mol)**

CS(=O)(=O)C1CCCCC1C=O:

ion formed: atom, proton affinity (kcal/mol)
CS(=O)(=[OH+])C1CCCCC1C=O: O, 208.5

CS(=O)(=O)C1CCCCC1Cc1ccccc1:

CS(=O)(=[OH+])C1CCCCC1Cc1ccccc1: O, 208.4

CS(=O)(=O)C1CCCCC1F:

CS(=O)(=[OH+])C1CCCCC1F: O, 199.6

CS(=O)(=O)C1CCCCC1O:

CS(=O)(=[OH+])C1CCCCC1O: O, 205.9

CS(=O)(=O)C1CCCCC1S(C)(=O)=O:

CS(=O)(=O)C1CCCCC1S(C)(=O)=[OH+]: O, 210.5

CS(=O)(=O)C1CCCCC1[N+](=O)[O-]:

CS(=O)(=[OH+])C1CCCCC1[N+](=O)[O-]: O, 197.9

CSC1CCCCC1Br:

C[SH+]C1CCCCC1Br: S, 205.3

CSC1CCCCC1C:

C[SH+]C1CCCCC1C: S, 207.3